Bond strengths, computed (isolated molecules, 298.15 K, some bonds left out, from a machine-learned potential, ±3 kJ/mol):

C[Si](C)(C)c1ccc2ccccc2c1NO:

bond: radicals formed, bond dissociation enthalpy (kJ/mol)
N-O: C[Si](C)(C)c1ccc2ccccc2c1[NH] + hydroxyl radical ([OH]), 184.8
O-H: C[Si](C)(C)c1ccc2ccccc2c1N[O] + hydrogen atom ([H]), 306.7
N-H: C[Si](C)(C)c1ccc2ccccc2c1[N]O + hydrogen atom ([H]), 309.2
C-N: C[Si](C)(C)c1[c]c2ccccc2cc1 + [NH]O, 339.8
C-Si: methyl radical ([CH3]) + C[Si](C)c1ccc2ccccc2c1NO, 382.4
C-H: [CH2][Si](C)(C)c1ccc2ccccc2c1NO + hydrogen atom ([H]), 423.4
C-Si: C[Si](C)C + ONc1[c]ccc2ccccc12, 434.9
C-H: C[Si](C)(C)c1[c]cc2ccccc2c1NO + hydrogen atom ([H]), 465.3
C-H: C[Si](C)(C)c1ccc2cc[c]cc2c1NO + hydrogen atom ([H]), 471.4
C-H: C[Si](C)(C)c1ccc2ccc[c]c2c1NO + hydrogen atom ([H]), 471.4
C-H: C[Si](C)(C)c1c[c]c2ccccc2c1NO + hydrogen atom ([H]), 471.5
C-H: C[Si](C)(C)c1ccc2c[c]ccc2c1NO + hydrogen atom ([H]), 472.0
C-H: C[Si](C)(C)c1ccc2[c]cccc2c1NO + hydrogen atom ([H]), 473.0

C[Si](C)(C)c1ccc2cnnnc2c1:

C-Si: methyl radical ([CH3]) + C[Si](C)c1ccc2cnnnc2c1, 383.1
C-H: [CH2][Si](C)(C)c1ccc2cnnnc2c1 + hydrogen atom ([H]), 424.8
C-Si: C[Si](C)C + [c]1ccc2cnnnc2c1, 435.3
C-H: C[Si](C)(C)c1[c]cc2cnnnc2c1 + hydrogen atom ([H]), 464.9
C-H: C[Si](C)(C)c1c[c]c2cnnnc2c1 + hydrogen atom ([H]), 473.0
C-H: C[Si](C)(C)c1[c]c2nnncc2cc1 + hydrogen atom ([H]), 475.5

C[Si](C)(C)c1cccc(B(O)O)c1C(=O)O:

C-Si: methyl radical ([CH3]) + C[Si](C)c1cccc(B(O)O)c1C(=O)O, 386.4
C-Si: C[Si](C)C + O=C(O)c1[c]cccc1B(O)O, 415.7
C-C: C[Si](C)(C)c1[c]c(B(O)O)ccc1 + O=[C]O, 416.3
C-H: [CH2][Si](C)(C)c1cccc(B(O)O)c1C(=O)O + hydrogen atom ([H]), 423.6
C-O: C[Si](C)(C)c1cccc(B(O)O)c1[C]=O + hydroxyl radical ([OH]), 443.3
O-H: C[Si](C)(C)c1cccc(B(O)O)c1C([O])=O + hydrogen atom ([H]), 452.5
C-H: C[Si](C)(C)c1[c]ccc(B(O)O)c1C(=O)O + hydrogen atom ([H]), 460.9
C-H: C[Si](C)(C)c1c[c]cc(B(O)O)c1C(=O)O + hydrogen atom ([H]), 468.8
C-H: C[Si](C)(C)c1cc[c]c(B(O)O)c1C(=O)O + hydrogen atom ([H]), 471.8
C-B: C[Si](C)(C)c1ccc[c]c1C(=O)O + O[B]O, 484.4
O-H: C[Si](C)(C)c1cccc(B([O])O)c1C(=O)O + hydrogen atom ([H]), 487.6
B-O: C[Si](C)(C)c1cccc([B]O)c1C(=O)O + hydroxyl radical ([OH]), 626.7

C[Si](C)(C)c1cccc(CCCC2CCC3NCSCC3C2)c1:

C-C: [CH2]c1cccc([Si](C)(C)C)c1 + [CH2]CC1CCC2NCSCC2C1, 325.7
C-C: [CH2]CCc1cccc([Si](C)(C)C)c1 + [CH]1CCC2NCSCC2C1, 374.4
C-H: C[Si](C)(C)c1cccc(CCCC2CCC3NCS[CH]C3C2)c1 + hydrogen atom ([H]), 394.2
C-H: C[Si](C)(C)c1cccc(CCCC2CCC3N[CH]SCC3C2)c1 + hydrogen atom ([H]), 395.4
C-H: C[Si](C)(C)c1cccc([CH]CCC2CCC3NCSCC3C2)c1 + hydrogen atom ([H]), 396.5
N-H: C[Si](C)(C)c1cccc(CCCC2CCC3[N]CSCC3C2)c1 + hydrogen atom ([H]), 400.7
C-H: C[Si](C)(C)c1cccc(CCCC2CC[C]3NCSCC3C2)c1 + hydrogen atom ([H]), 401.4
C-C: [CH2]Cc1cccc([Si](C)(C)C)c1 + [CH2]C1CCC2NCSCC2C1, 405.3
C-Si: methyl radical ([CH3]) + C[Si](C)c1cccc(CCCC2CCC3NCSCC3C2)c1, 407.5
C-H: C[Si](C)(C)c1cccc(CC[CH]C2CCC3NCSCC3C2)c1 + hydrogen atom ([H]), 409.7
C-H: C[Si](C)(C)c1cccc(CCC[C]2CCC3NCSCC3C2)c1 + hydrogen atom ([H]), 411.2
C-H: C[Si](C)(C)c1cccc(C[CH]CC2CCC3NCSCC3C2)c1 + hydrogen atom ([H]), 414.0
C-H: [CH2][Si](C)(C)c1cccc(CCCC2CCC3NCSCC3C2)c1 + hydrogen atom ([H]), 420.2
C-H: C[Si](C)(C)c1cccc(CCCC2[CH]CC3NCSCC3C2)c1 + hydrogen atom ([H]), 425.4
C-H: C[Si](C)(C)c1cccc(CCCC2[CH]C3CSCNC3CC2)c1 + hydrogen atom ([H]), 425.8
C-H: C[Si](C)(C)c1cccc(CCCC2C[CH]C3NCSCC3C2)c1 + hydrogen atom ([H]), 427.5
C-H: C[Si](C)(C)c1cccc(CCCC2CCC3NCSC[C]3C2)c1 + hydrogen atom ([H]), 428.2
C-Si: C[Si](C)C + [c]1cccc(CCCC2CCC3NCSCC3C2)c1, 434.0
C-C: C[Si](C)(C)c1c[c]ccc1 + [CH2]CCC1CCC2NCSCC2C1, 458.6
C-H: C[Si](C)(C)c1[c]ccc(CCCC2CCC3NCSCC3C2)c1 + hydrogen atom ([H]), 467.6
C-H: C[Si](C)(C)c1[c]c(CCCC2CCC3NCSCC3C2)ccc1 + hydrogen atom ([H]), 480.7
C-H: C[Si](C)(C)c1cc[c]c(CCCC2CCC3NCSCC3C2)c1 + hydrogen atom ([H]), 481.7
C-H: C[Si](C)(C)c1c[c]cc(CCCC2CCC3NCSCC3C2)c1 + hydrogen atom ([H]), 482.4